**Calculated tautomeric equilibria (gas phase, 298.15 K, ±0.5 kcal/mol)**

tautomer A	tautomer B	ΔH (A to B) (kcal/mol)	ΔG (A to B) (kcal/mol)	B at equilibrium (%)
C=CC(OC(O)=CCC)C1CCC1	C=CC(OC(=O)CCC)C1CCC1	-26.1	-26.0	>99
C#CN1CCC(OC)C=C1O	C#CN1CCC(OC)CC1=O	-17.6	-17.6	>99